Reaction energies, calculated (isolated molecules, 298.15 K, machine-learned potential, ±3 kJ/mol):

reaction	type	reaction enthalpy (kJ/mol)	Gibbs energy of reaction (kJ/mol)
CC(=O)CCC(=O)C(=O)CCO + methylamine, CN → CN=C(C)CCC(=O)C(=O)CCO + water, O	imine formation with methylamine	-4.5	5.4
CC(=O)CCC(=O)C(=O)C[Si](C)(C)C + hydrogen cyanide, C#N → CC(O)(C#N)CCC(=O)C(=O)C[Si](C)(C)C	addition of hydrogen cyanide to the carbonyl group	-29.7	20.4
CC(=O)NCC(=O)C(=O)CCc1ccccc1 + nitric acid, O[N+](=O)[O-] → CC(=O)NCC(=O)C(=O)CCc1ccc([N+](=O)[O-])cc1 + water, O	nitration of the aromatic ring with nitric acid	-127.4	-118.0
CC(=O)NCC(=O)C(=O)CS(C)(=O)=O + methane, C → CC(=O)CS(C)(=O)=O + CC(=O)NCC=O	exchange of groups with methane	11.3	-5.7
CC(=O)NCC(=O)C(=O)C[Si](C)(C)C + hydrogen, [H][H] → CC(=O)NCC(=O)C(O)C[Si](C)(C)C	hydrogenation of the C=O bond	-62.0	-24.0
CC(=O)OCC(=O)C(=O)CC(N)=O + water, O → CC(=O)OCC(O)(O)C(=O)CC(N)=O	hydration of the carbonyl group	-52.1	0.9
CC(C)(C)CC(=O)C(=O)CCO + hydrogen cyanide, C#N → CC(C)(C)CC(O)(C#N)C(=O)CCO	addition of hydrogen cyanide to the carbonyl group	-42.7	7.4